Calculated positions (Å), a relaxed molecule. Atoms in no particular order

atom,x (Å),y (Å),z (Å)
O1,1.053,0.020,2.114
H2,2.321,-0.095,-0.728
H3,0.243,1.178,-0.663
C4,0.307,0.361,0.051
C5,-1.876,-0.084,-0.674
O6,-0.720,-0.588,-0.193
F7,-1.708,0.463,-1.883
H8,1.419,-1.480,-0.016
F9,-2.389,0.859,0.109
F10,-2.738,-1.073,-0.778
C11,1.635,-0.415,0.051
O12,2.216,-0.077,1.294
O13,0.238,0.930,1.319

Bonds of each atom but hydrogen, with their lengths:
O1: O12 1.426, O13 1.458
C4: H3 1.087, O6 1.419, C11 1.538, O13 1.392
C5: O6 1.350, F7 1.338, F9 1.329, F10 1.316
O6: C4 1.419, C5 1.350
F7: C5 1.338
F9: C5 1.329
F10: C5 1.316
C11: H2 1.086, C4 1.538, H8 1.089, O12 1.413
O12: O1 1.426, C11 1.413
O13: O1 1.458, C4 1.392

SMILES: FC(F)(F)O[C@@H]1COOO1

Atoms in the order of the SMILES: F7, C5, F9, F10, O6, C4, C11, O12, O1, O13